# Calculated bond strengths (isolated molecules, 298.15 K, ±2 kJ/mol)

## O=C1CCC(F)CC1O

| bond | radicals formed | bond dissociation enthalpy (kJ/mol) |
| --- | --- | --- |
| C-F | O=C1CC[CH]CC1O + [F] (fluorine atom) | 479.4 |
| C-O | O=C1[CH]CC(F)CC1 + [OH] (hydroxyl radical) | 376.4 |
| C-H | O=C1[CH]CC(F)CC1O + [H] (hydrogen atom) | 390.2 |
| C-H | O=C1C[CH]C(F)CC1O + [H] (hydrogen atom) | 419.2 |
| C-H | O=C1CC[C](F)CC1O + [H] (hydrogen atom) | 416.2 |
| C-H | O=C1CCC(F)[CH]C1O + [H] (hydrogen atom) | 421.7 |
| C-H | O=C1CCC(F)C[C]1O + [H] (hydrogen atom) | 329.4 |
| O-H | [O]C1CC(F)CCC1=O + [H] (hydrogen atom) | 469.4 |

## Fc1nccs1

| bond | radicals formed | bond dissociation enthalpy (kJ/mol) |
| --- | --- | --- |
| C-F | [F] (fluorine atom) + [c]1nccs1 | 514.6 |
| C-H | Fc1n[c]cs1 + [H] (hydrogen atom) | 481.5 |
| C-H | Fc1nc[c]s1 + [H] (hydrogen atom) | 497.2 |

## [N-]=[N+]=CCC=CCCc1ccccc1

| bond | radicals formed | bond dissociation enthalpy (kJ/mol) |
| --- | --- | --- |
| C-C | [CH]=[N+]=[N-] + [CH2]C=CCCc1ccccc1 | 303.9 |
| C-C | [CH2]C=[N+]=[N-] + [CH]=CCCc1ccccc1 | 351.3 |
| C-C | [CH]=CCC=[N+]=[N-] + [CH2]Cc1ccccc1 | 431.4 |
| C-C | [CH2]C=CCC=[N+]=[N-] + [CH2]c1ccccc1 (benzyl radical) | 269.7 |
| C-C | [CH2]CC=CCC=[N+]=[N-] + [c]1ccccc1 (phenyl radical) | 435.6 |
| C-H | [N-]=[N+]=[C]CC=CCCc1ccccc1 + [H] (hydrogen atom) | 401.5 |
| C-H | [N-]=[N+]=C[CH]C=CCCc1ccccc1 + [H] (hydrogen atom) | 317.2 |
| C-H | [N-]=[N+]=CC[C]=CCCc1ccccc1 + [H] (hydrogen atom) | 456.3 |
| C-H | [N-]=[N+]=CCC=[C]CCc1ccccc1 + [H] (hydrogen atom) | 452.2 |
| C-H | [N-]=[N+]=CCC=C[CH]Cc1ccccc1 + [H] (hydrogen atom) | 364.5 |
| C-H | [N-]=[N+]=CCC=CC[CH]c1ccccc1 + [H] (hydrogen atom) | 373.4 |
| C-H | [N-]=[N+]=CCC=CCCc1[c]cccc1 + [H] (hydrogen atom) | 469.8 |
| C-H | [N-]=[N+]=CCC=CCCc1c[c]ccc1 + [H] (hydrogen atom) | 470.0 |
| C-H | [N-]=[N+]=CCC=CCCc1cc[c]cc1 + [H] (hydrogen atom) | 471.6 |